**Electron affinities of radicals, calculated (isolated molecules, 298.15 K, machine-learned potential, ±2 kJ/mol)**

{"radical": "CCC=C[C](C=O)C(N)=O", "anion": "CCC=C[C-](C=O)C(N)=O", "electron_affinity_kj_per_mol": 261.4}
{"radical": "CCC=CC(C=O)C([NH])=O", "anion": "CCC=CC(C=O)C([NH-])=O", "electron_affinity_kj_per_mol": 324.7}
{"radical": "Cc1ccc([CH]C(=O)SCCN)cc1", "anion": "Cc1ccc([CH-]C(=O)SCCN)cc1", "electron_affinity_kj_per_mol": 218.8}
{"radical": "Cc1ccc(CC(=O)SCC[NH])cc1", "anion": "Cc1ccc(CC(=O)SCC[NH-])cc1", "electron_affinity_kj_per_mol": 113.3}
{"radical": "COCC=CC[N]C(C)=O", "anion": "COCC=CC[N-]C(C)=O", "electron_affinity_kj_per_mol": 277.1}
{"radical": "[CH2]C(=O)NCC=CCOC", "anion": "[CH2-]C(=O)NCC=CCOC", "electron_affinity_kj_per_mol": 164.4}
{"radical": "CC(Cc1ncncn1)([N]N)c1noc(N)n1", "anion": "CC(Cc1ncncn1)([N-]N)c1noc(N)n1", "electron_affinity_kj_per_mol": 75.3}
{"radical": "CC(Cc1ncncn1)(NN)c1noc([NH])n1", "anion": "CC(Cc1ncncn1)(NN)c1noc([NH-])n1", "electron_affinity_kj_per_mol": 295.4}
{"radical": "[CH2]C(=O)NC1CCC(c2ccccc2)C1", "anion": "[CH2-]C(=O)NC1CCC(c2ccccc2)C1", "electron_affinity_kj_per_mol": 169.1}
{"radical": "CC(=O)[N]C1CCC(c2ccccc2)C1", "anion": "CC(=O)[N-]C1CCC(c2ccccc2)C1", "electron_affinity_kj_per_mol": 278.6}
{"radical": "[CH2]C(=O)NCC=CF", "anion": "[CH2-]C(=O)NCC=CF", "electron_affinity_kj_per_mol": 164.1}
{"radical": "CC(=O)[N]CC=CF", "anion": "CC(=O)[N-]CC=CF", "electron_affinity_kj_per_mol": 280.6}
{"radical": "[NH]c1c[nH]c(Br)n1", "anion": "[NH-]c1c[nH]c(Br)n1", "electron_affinity_kj_per_mol": 123.2}
{"radical": "NC1=C[N]C(Br)=N1", "anion": "Nc1c[n-]c(Br)n1", "electron_affinity_kj_per_mol": 225.1}